**Computed enthalpies of isomers (isolated molecules, 298.15 K)**

C6H3F3N2O (±2 kJ/mol):

isomer	ΔH relative to the lowest isomer listed (kJ/mol)
O=Cc1ccc(C(F)(F)F)nn1	0.0
C#Cn1cnc(OC(F)(F)F)c1	97.7
FC(F)(F)OC#Cn1cccn1	205.7

C10H15NOSi (±2 kJ/mol):

isomer	ΔH relative to the lowest isomer listed (kJ/mol)
Cc1ccc(CNC(=O)C[SiH3])cc1	0.0
CN(Cc1ccccc1)C(=O)C[SiH3]	35.8
C[Si](C)(C)c1ccc(/C=N/O)cc1	74.1
C[Si](C)(C)/C=C/C=N/c1ccco1	78.9

C13H17NO2 (±1.1 kJ/mol):

isomer	ΔH relative to the lowest isomer listed (kJ/mol)
C=C[C@H](OC/C=C\N)c1ccc(OC)cc1	0.0
C=C[C@H](OC/C=C/N)c1ccc(OC)cc1	8.6

C10H16FNOS (±1 kJ/mol):

isomer	ΔH relative to the lowest isomer listed (kJ/mol)
CC(=O)N[C@H]1CCS[C@@H]2[C@@H](C)C[C@]12F	0.0
CC(=O)N[C@H]1CCS[C@H]2[C@H](C)C[C@@]21F	29.8
CC(=O)N[C@H]1CCS[C@H]2[C@@H](C)C[C@@]21F	37.6
CC(=O)N[C@H]1CCS[C@@H]2[C@H](C)C[C@@]12F	47.1

C14H20N2O (±1.1 kJ/mol):

isomer	ΔH relative to the lowest isomer listed (kJ/mol)
N[C@]1(/C=N/c2ccccc2)CCC[C@@H](CO)C1	0.0
N[C@]1(/C=N/c2ccccc2)CCC[C@H](CO)C1	1.7
N[C@]1(/C=N\c2ccccc2)CCC[C@@H](CO)C1	24.6
N[C@]1(/C=N\c2ccccc2)CCC[C@H](CO)C1	27.9

C10H20O2Si (±1 kJ/mol):

isomer	ΔH relative to the lowest isomer listed (kJ/mol)
C=C(CO/C=C/CCO)[Si](C)(C)C	0.0
C=C(CO/C=C\CCO)[Si](C)(C)C	2.2

C6H10N2O (±0.8 kJ/mol):

isomer	ΔH relative to the lowest isomer listed (kJ/mol)
N#CC/C=N/CCCO	0.0
N#CC/C=N\CCCO	10.4

C6H6N4O3S (±3 kJ/mol):

isomer	ΔH relative to the lowest isomer listed (kJ/mol)
O=S(=O)(Nc1cnoc1)c1c[nH]cn1	0.0
N#C[C@H]1Cc2nnoc2[C@@H]1S(N)(=O)=O	42.2
C=COC(=O)O/N=C(\C)c1nnsn1	75.8